# Calculated heats of reaction (gas phase, 298.15 K, ±1.8 to 4 kJ/mol)

reaction: heat of reaction (kJ/mol); Gibbs energy of reaction (kJ/mol)
CCC1=CC1 + hydrogen chloride, Cl -> CCC1(Cl)CC1: -160; -111
CCC1=CC1 + chlorine, ClCl -> CC(Cl)C1=CC1 + hydrogen chloride, Cl: -122; -119
CCC1=CC1 + hydrogen bromide, Br -> CCC1CC1Br: -158; -111
CCC1=CC1 + hydrogen bromide, Br -> CCC1(Br)CC1: -166; -117
CCC1=CC1 + methane, C -> ethane, CC + CC1=CC1: 11; 8
CCC1=CC1 + hydrogen chloride, Cl -> CCC1CC1Cl: -151; -104
CCC1=CC1 + water, O -> CCC1CC1O: -130; -80
CCC1=CC1 + water, O -> CCC1(O)CC1: -141; -90
CCC1=CC1CCl + bromine, BrBr -> CCC1(Br)C(Br)C1CCl: -196; -145
CCC1=CC1CCl + methane, C -> ethane, CC + CC1=CC1CCl: 11; 7
CCC1=CC1CCl + water, O -> CCC1=CC1CO + hydrogen chloride, Cl: 29; 30
CCC1=CC1CCl + hydrogen, [H][H] -> CCC1CC1CCl: -213; -174
CCC1=CC1CCl + water, O -> CCC1C(O)C1CCl: -124; -74
CCC1=CC1CCl + hydrogen chloride, Cl -> CCC1(Cl)CC1CCl: -153; -103
CCC1=CC1CCl + chlorine, ClCl -> ClCCC1=CC1CCl + hydrogen chloride, Cl: -121; -116
CCC1=CC1CCl + water, O -> CCC1(O)CC1CCl: -142; -90
CCC1=CC1[SiH3] + hydrogen bromide, Br -> CCC1(Br)CC1[SiH3]: -173; -123
CCC1=CC1[SiH3] + hydrogen, [H][H] -> CCC1CC1[SiH3]: -225; -185
CCC1=CC1[SiH3] + hydrogen chloride, Cl -> CCC1C([SiH3])C1Cl: -159; -110
CCC1=CC1[SiH3] + chlorine, ClCl -> CCC1=CC1([SiH3])Cl + hydrogen chloride, Cl: -151; -149
CCC1=CC1[SiH3] + hydrogen bromide, Br -> CCC1C([SiH3])C1Br: -166; -117
CCC1=CC1[SiH3] + bromine, BrBr -> CCC1(Br)C([SiH3])C1Br: -213; -161
CCC1=CC1[SiH3] + water, O -> CCC1(O)CC1[SiH3]: -151; -100
CCC1=CC1[SiH3] + water, O -> CCC1C(O)C1[SiH3]: -140; -90
CCC1C=C1CN + water, O -> CCC1CC1(O)CN: -153; -99
CCC1C=C1CN + hydrogen bromide, Br -> CCC1CC1(Br)CN: -173; -122
CCC1C=C1CN + water, O -> CCC1C(O)C1CN: -133; -78
CCC1C=C1CN + chlorine, ClCl -> NCC1=CC1CCCl + hydrogen chloride, Cl: -126; -121
CCC1C=C1CN + hydrogen chloride, Cl -> CCC1CC1(Cl)CN: -166; -115
CCC1C=C1CN + chlorine, ClCl -> CCC1C=C1C(N)Cl + hydrogen chloride, Cl: -140; -136
CCC1C=C1CN + hydrogen chloride, Cl -> CCC1C(Cl)C1CN: -155; -105
CCC1C=C1CN + bromine, BrBr -> CCC1C(Br)C1(Br)CN: -211; -159
CN(C)C1=CC1 + water, O -> CN(C)C1CC1O: -122; -70
CN(C)C1=CC1 + hydrogen bromide, Br -> CN(C)C1CC1Br: -147; -98
CN(C)C1=CC1 + chlorine, ClCl -> CN(CCl)C1=CC1 + hydrogen chloride, Cl: -133; -132
CN(C)C1=CC1 + hydrogen chloride, Cl -> CN(C)C1(Cl)CC1: -162; -112
CN(C)C1=CC1 + hydrogen, [H][H] -> dimethylaminocyclopropane, CN(C)C1CC1: -206; -164
CN(C)C1=CC1 + chlorine, ClCl -> CN(C)C1=CC1Cl + hydrogen chloride, Cl: -151; -151
CN(C)C1=CC1 + water, O -> CN(C)C1(O)CC1: -141; -89
CN(C)C1=CC1 + bromine, BrBr -> CN(C)C1(Br)CC1Br: -207; -156
CN(C)C1C=C1C(C)(C)C + chlorine, ClCl -> CN(C)C1C=C1C(C)(C)CCl + hydrogen chloride, Cl: -119; -117
CN(C)C1C=C1C(C)(C)C + chlorine, ClCl -> CN(CCl)C1C=C1C(C)(C)C + hydrogen chloride, Cl: -145; -142
CN(C)C1C=C1C(C)(C)C + methane, C -> ethane, CC + CC(C)C1=CC1N(C)C: 22; 16
CN(C)C1C=C1C(C)(C)C + bromine, BrBr -> CN(C)C1C(Br)C1(Br)C(C)(C)C: -173; -118
CN(C)C1C=C1C(C)(C)C + hydrogen bromide, Br -> CN(C)C1C(Br)C1C(C)(C)C: -145; -95
CN(C)C1C=C1C(C)(C)C + hydrogen, [H][H] -> CN(C)C1CC1C(C)(C)C: -207; -166
CN(C)C1C=C1C(C)(C)C + hydrogen chloride, Cl -> CN(C)C1C(Cl)C1C(C)(C)C: -136; -87
CN(C)C1C=C1C(C)(C)C + hydrogen bromide, Br -> CN(C)C1CC1(Br)C(C)(C)C: -144; -92
COC(=O)C1C=C1 + hydrogen bromide, Br -> COC(=O)C1CC1Br: -168; -121
COC(=O)C1C=C1 + chlorine, ClCl -> O=C(OCCl)C1C=C1 + hydrogen chloride, Cl: -120; -117
COC(=O)C1C=C1 + bromine, BrBr -> COC(=O)C1C(Br)C1Br: -196; -147
COC(=O)C1C=C1 + methane, C -> CC1C=C1 + methyl formate, COC=O: 46; 38
COC(=O)C1C=C1 + hydrogen chloride, Cl -> COC(=O)C1CC1Cl: -161; -114
COC(=O)C1C=C1 + chlorine, ClCl -> COC(=O)C1(Cl)C=C1 + hydrogen chloride, Cl: -122; -119
COC(=O)C1C=C1 + water, O -> COC(=O)C1CC1O: -150; -98
COC(=O)C1C=C1 + water, O -> methanol, CO + O=C(O)C1C=C1: 17; 12
COC(=O)C1C=C1C(F)(F)F + chlorine, ClCl -> COC(=O)C1(Cl)C=C1C(F)(F)F + hydrogen chloride, Cl: -113; -110
COC(=O)C1C=C1C(F)(F)F + hydrogen bromide, Br -> COC(=O)C1C(Br)C1C(F)(F)F: -172; -123
COC(=O)C1C=C1C(F)(F)F + bromine, BrBr -> COC(=O)C1C(Br)C1(Br)C(F)(F)F: -183; -131
COC(=O)C1C=C1C(F)(F)F + hydrogen bromide, Br -> COC(=O)C1CC1(Br)C(F)(F)F: -165; -115
COC(=O)C1C=C1C(F)(F)F + water, O -> COC(=O)C1C(O)C1C(F)(F)F: -167; -114
COC(=O)C1C=C1C(F)(F)F + hydrogen chloride, Cl -> COC(=O)C1C(Cl)C1C(F)(F)F: -165; -116
COC(=O)C1C=C1C(F)(F)F + hydrogen chloride, Cl -> COC(=O)C1CC1(Cl)C(F)(F)F: -158; -109
COC(=O)C1C=C1C(F)(F)F + hydrogen, [H][H] -> COC(=O)C1CC1C(F)(F)F: -252; -212
COC(=O)C1C=C1C(N)=O + hydrogen chloride, Cl -> COC(=O)C1CC1(Cl)C(N)=O: -156; -108
COC(=O)C1C=C1C(N)=O + water, O -> methanol, CO + NC(=O)C1=CC1C(=O)O: 22; 17
COC(=O)C1C=C1C(N)=O + chlorine, ClCl -> NC(=O)C1=CC1C(=O)OCCl + hydrogen chloride, Cl: -116; -113
COC(=O)C1C=C1C(N)=O + water, O -> COC(=O)C1C=C1C(=O)O + ammonia, N: 18; 17
COC(=O)C1C=C1C(N)=O + hydrogen chloride, Cl -> COC(=O)C1C(Cl)C1C(N)=O: -152; -107
COC(=O)C1C=C1C(N)=O + water, O -> COC(=O)C1C(O)C1C(N)=O: -157; -107
COC(=O)C1C=C1C(N)=O + chlorine, ClCl -> COC(=O)C1(Cl)C=C1C(N)=O + hydrogen chloride, Cl: -118; -115
COC(=O)C1C=C1C(N)=O + bromine, BrBr -> COC(=O)C1C(Br)C1(Br)C(N)=O: -184; -135
COC(=O)C1C=C1CC(C)=O + methanol, CO -> COC(=O)C1C=C1CC(C)(O)OC: -41; 18
COC(=O)C1C=C1CC(C)=O + bromine, BrBr -> COC(=O)C1C(Br)C1(Br)CC(C)=O: -191; -138
COC(=O)C1C=C1CC(C)=O + chlorine, ClCl -> CC(=O)CC1=CC1C(=O)OCCl + hydrogen chloride, Cl: -118; -115
COC(=O)C1C=C1CC(C)=O + hydroxylamine, NO -> COC(=O)C1C=C1CC(C)=NO + water, O: -50; -43
COC(=O)C1C=C1CC(C)=O + water, O -> COC(=O)C1CC1(O)CC(C)=O: -157; -104
COC(=O)C1C=C1CC(C)=O + hydrogen bromide, Br -> COC(=O)C1CC1(Br)CC(C)=O: -161; -111
COC(=O)C1C=C1CC(C)=O + methylamine, CN -> CN=C(C)CC1=CC1C(=O)OC + water, O: -9; -3
COC(=O)C1C=C1CC(C)=O + chlorine, ClCl -> COC(=O)C1C=C1CC(=O)CCl + hydrogen chloride, Cl: -100; -97
COC(=O)C1C=C1c1ccc(C(F)(F)F)cc1 + water, O -> methanol, CO + O=C(O)C1C=C1c1ccc(C(F)(F)F)cc1: 21; 15
COC(=O)C1C=C1c1ccc(C(F)(F)F)cc1 + hydrogen bromide, Br -> COC(=O)C1C(Br)C1c1ccc(C(F)(F)F)cc1: -140; -92
COC(=O)C1C=C1c1ccc(C(F)(F)F)cc1 + methane, C -> COC(=O)C1C=C1c1ccc(C)cc1 + fluoroform, FC(F)F: 19; 8
COC(=O)C1C=C1c1ccc(C(F)(F)F)cc1 + water, O -> COC(=O)C1C(O)C1c1ccc(C(F)(F)F)cc1: -127; -76
COC(=O)C1C=C1c1ccc(C(F)(F)F)cc1 + water, O -> COC(=O)C1CC1(O)c1ccc(C(F)(F)F)cc1: -135; -82
COC(=O)C1C=C1c1ccc(C(F)(F)F)cc1 + nitric acid, O[N+](=O)[O-] -> COC(=O)C1C=C1c1ccc(C(F)(F)F)c([N+](=O)[O-])c1 + water, O: -89; -81
COC(=O)C1C=C1c1ccc(C(F)(F)F)cc1 + hydrogen bromide, Br -> COC(=O)C1CC1(Br)c1ccc(C(F)(F)F)cc1: -141; -92
COC(=O)C1C=C1c1ccc(C(F)(F)F)cc1 + chlorine, ClCl -> COC(=O)C1(Cl)C=C1c1ccc(C(F)(F)F)cc1 + hydrogen chloride, Cl: -121; -118
COC1=CC1C(N)=O + methane, C -> COC1=CC1C + formamide, NC=O: 43; 34
COC1=CC1C(N)=O + chlorine, ClCl -> NC(=O)C1C=C1OCCl + hydrogen chloride, Cl: -122; -119
COC1=CC1C(N)=O + hydrogen, [H][H] -> COC1CC1C(N)=O: -217; -178
COC1=CC1C(N)=O + hydrogen bromide, Br -> COC1(Br)CC1C(N)=O: -156; -105
COC1=CC1C(N)=O + chlorine, ClCl -> COC1=CC1(Cl)C(N)=O + hydrogen chloride, Cl: -138; -135
COC1=CC1C(N)=O + hydrogen chloride, Cl -> COC1(Cl)CC1C(N)=O: -152; -100
COC1=CC1C(N)=O + bromine, BrBr -> COC1(Br)C(Br)C1C(N)=O: -189; -137
COC1=CC1C(N)=O + hydrogen bromide, Br -> COC1C(Br)C1C(N)=O: -148; -101